Computed bond strengths (gas phase, 298.15 K, from a machine-learned potential, ±0.02 eV)

C=CCOC(=O)c1cccc(C=O)c1:

bond,radicals formed,bond dissociation enthalpy (eV)
C-O,allyl radical ([CH2]C=C) + [O]C(=O)c1cccc(C=O)c1,3.243
C-H,C=C[CH]OC(=O)c1cccc(C=O)c1 + hydrogen atom ([H]),3.614
C-H,C=CCOC(=O)c1cccc([C]=O)c1 + hydrogen atom ([H]),3.954
C-C,C=CCOC(=O)c1c[c]ccc1 + formyl radical ([CH]=O),4.293
C-C,vinyl radical ([CH]=C) + [CH2]OC(=O)c1cccc(C=O)c1,4.313
C-O,C=CC[O] + O=[C]c1cccc(C=O)c1,4.385
C-C,C=CCO[C]=O + O=Cc1c[c]ccc1,4.660
C-H,C=[C]COC(=O)c1cccc(C=O)c1 + hydrogen atom ([H]),4.761
C-H,[CH]=CCOC(=O)c1cccc(C=O)c1 + hydrogen atom ([H]),4.852
C-H,C=CCOC(=O)c1c[c]cc(C=O)c1 + hydrogen atom ([H]),4.906
C-H,C=CCOC(=O)c1cc[c]c(C=O)c1 + hydrogen atom ([H]),4.934
C-H,C=CCOC(=O)c1[c]ccc(C=O)c1 + hydrogen atom ([H]),4.941
C-H,C=CCOC(=O)c1[c]c(C=O)ccc1 + hydrogen atom ([H]),4.960

C=CCOC(=O)c1cccc(F)c1:

bond,radicals formed,bond dissociation enthalpy (eV)
C-O,allyl radical ([CH2]C=C) + [O]C(=O)c1cccc(F)c1,3.233
C-H,C=C[CH]OC(=O)c1cccc(F)c1 + hydrogen atom ([H]),3.613
C-C,vinyl radical ([CH]=C) + [CH2]OC(=O)c1cccc(F)c1,4.309
C-O,C=CC[O] + O=[C]c1cccc(F)c1,4.373
C-C,C=CCO[C]=O + Fc1c[c]ccc1,4.654
C-H,C=[C]COC(=O)c1cccc(F)c1 + hydrogen atom ([H]),4.759
C-H,[CH]=CCOC(=O)c1cccc(F)c1 + hydrogen atom ([H]),4.851
C-H,C=CCOC(=O)c1c[c]cc(F)c1 + hydrogen atom ([H]),4.914
C-H,C=CCOC(=O)c1[c]ccc(F)c1 + hydrogen atom ([H]),4.972
C-H,C=CCOC(=O)c1cc[c]c(F)c1 + hydrogen atom ([H]),5.001
C-H,C=CCOC(=O)c1[c]c(F)ccc1 + hydrogen atom ([H]),5.039
C-F,C=CCOC(=O)c1c[c]ccc1 + fluorine atom ([F]),5.480

C=CCOC(=O)c1cccc(O)c1:

bond,radicals formed,bond dissociation enthalpy (eV)
C-O,allyl radical ([CH2]C=C) + [O]C(=O)c1cccc(O)c1,3.216
C-H,C=C[CH]OC(=O)c1cccc(O)c1 + hydrogen atom ([H]),3.604
O-H,C=CCOC(=O)c1cccc([O])c1 + hydrogen atom ([H]),3.855
C-C,vinyl radical ([CH]=C) + [CH2]OC(=O)c1cccc(O)c1,4.304
C-O,C=CC[O] + O=[C]c1cccc(O)c1,4.361
C-C,C=CCO[C]=O + Oc1c[c]ccc1,4.673
C-H,C=[C]COC(=O)c1cccc(O)c1 + hydrogen atom ([H]),4.756
C-H,[CH]=CCOC(=O)c1cccc(O)c1 + hydrogen atom ([H]),4.841
C-O,C=CCOC(=O)c1c[c]ccc1 + hydroxyl radical ([OH]),4.854
C-H,C=CCOC(=O)c1c[c]cc(O)c1 + hydrogen atom ([H]),4.899
C-H,C=CCOC(=O)c1cc[c]c(O)c1 + hydrogen atom ([H]),4.939
C-H,C=CCOC(=O)c1[c]c(O)ccc1 + hydrogen atom ([H]),4.969
C-H,C=CCOC(=O)c1[c]ccc(O)c1 + hydrogen atom ([H]),4.969

C=CCOC(=O)c1cccc(OC(C)=O)c1:

bond,radicals formed,bond dissociation enthalpy (eV)
C-O,allyl radical ([CH2]C=C) + CC(=O)Oc1cccc(C([O])=O)c1,3.219
C-O,C=CCOC(=O)c1cccc([O])c1 + acetyl radical (C[C]=O),3.340
C-H,C=C[CH]OC(=O)c1cccc(OC(C)=O)c1 + hydrogen atom ([H]),3.606
C-C,C=CCOC(=O)c1cccc(O[C]=O)c1 + methyl radical ([CH3]),4.088
C-H,[CH2]C(=O)Oc1cccc(C(=O)OCC=C)c1 + hydrogen atom ([H]),4.274
C-C,vinyl radical ([CH]=C) + [CH2]OC(=O)c1cccc(OC(C)=O)c1,4.307
C-O,C=CCOC(=O)c1c[c]ccc1 + CC([O])=O,4.337
C-O,C=CC[O] + CC(=O)Oc1cccc([C]=O)c1,4.367
C-C,C=CCO[C]=O + CC(=O)Oc1c[c]ccc1,4.667
C-H,C=[C]COC(=O)c1cccc(OC(C)=O)c1 + hydrogen atom ([H]),4.758
C-H,[CH]=CCOC(=O)c1cccc(OC(C)=O)c1 + hydrogen atom ([H]),4.863
C-H,C=CCOC(=O)c1c[c]cc(OC(C)=O)c1 + hydrogen atom ([H]),4.907
C-H,C=CCOC(=O)c1cc[c]c(OC(C)=O)c1 + hydrogen atom ([H]),4.933
C-H,C=CCOC(=O)c1[c]c(OC(C)=O)ccc1 + hydrogen atom ([H]),4.943
C-H,C=CCOC(=O)c1[c]ccc(OC(C)=O)c1 + hydrogen atom ([H]),4.955